## Torsional profiles of CCC(=O)S, computed (gas phase, the rest relaxed at each angle, atoms numbered as in the SMILES, hydrogens last, ±0.1 kcal/mol)

{"c1_c2_c3_o4_angle_degrees": 0, "energy_kcal_per_mol": 0.0}
{"c1_c2_c3_o4_angle_degrees": 30, "energy_kcal_per_mol": 0.2}
{"c1_c2_c3_o4_angle_degrees": 60, "energy_kcal_per_mol": 0.5}
{"c1_c2_c3_o4_angle_degrees": 90, "energy_kcal_per_mol": 0.6}
{"c1_c2_c3_o4_angle_degrees": 120, "energy_kcal_per_mol": 0.9}
{"c1_c2_c3_o4_angle_degrees": 150, "energy_kcal_per_mol": 0.9}
{"c1_c2_c3_o4_angle_degrees": 180, "energy_kcal_per_mol": 1.1}
{"c1_c2_c3_o4_angle_degrees": 210, "energy_kcal_per_mol": 0.9}
{"c1_c2_c3_o4_angle_degrees": 240, "energy_kcal_per_mol": 0.9}
{"c1_c2_c3_o4_angle_degrees": 270, "energy_kcal_per_mol": 0.6}
{"c1_c2_c3_o4_angle_degrees": 300, "energy_kcal_per_mol": 0.5}
{"c1_c2_c3_o4_angle_degrees": 330, "energy_kcal_per_mol": 0.2}